# Computed deprotonation enthalpies (isolated molecules, 298.15 K, ±2 kJ/mol)

## C#CCNC(F)C(=O)O

ion formed	atom	deprotonation enthalpy (kJ/mol)
C#CCNC(F)C(=O)[O-]	O	1393.4
C#CCN[C-](F)C(=O)O	C	1535.0
[C-]#CCNC(F)C(=O)O	C	1541.3

## NCCC(=O)CC(N)=O

ion formed	atom	deprotonation enthalpy (kJ/mol)
NCCC(=O)[CH-]C(N)=O	C	1415.8
NC[CH-]C(=O)CC(N)=O	C	1461.3
[NH-]C(=O)CC(=O)CCN	N	1476.2